Heats of reaction, computed (gas phase, 298.15 K, machine-learned potential, ±0.8 kcal/mol):

reaction: reaction enthalpy (kcal/mol)
CC(=O)Nc1cccc(S(=O)(=O)NCC=O)c1 + C#N → CC(=O)Nc1cccc(S(=O)(=O)NCC(O)C#N)c1: -16.7
CC(=O)Nc1cccc(S(=O)(=O)NCC=O)c1 + OO → CC(=O)Nc1cccc(S(=O)(=O)NCC(=O)O)c1 + O: -88.5
CC(=O)Nc1cccc(S(=O)(=O)NCC=O)c1 + O → CC(=O)Nc1cccc(S(=O)(=O)NCC(O)O)c1: -9.6
CC(=O)Nc1cccc(S(=O)(=O)NCC=O)c1 + O[N+](=O)[O-] → CC(=O)Nc1cccc(S(=O)(=O)NCC=O)c1[N+](=O)[O-] + O: -23.4
CC(=O)Nc1cccc(S(=O)(=O)NCC=O)c1 + NO → CC(=O)Nc1cccc(S(=O)(=O)NCC=NO)c1 + O: -11.8
CC(=O)Nc1cccc(S(=O)(=O)NCC=O)c1 + C → C=O + CCNS(=O)(=O)c1cccc(NC(C)=O)c1: 9.8
CC(=O)Nc1cccc(S(=O)(=O)NCC=O)c1 + [H][H] → CC(=O)Nc1cccc(S(=O)(=O)NCCO)c1: -19.3
CC(=O)Nc1cccc(S(=O)(=O)NCC=O)c1 + ClCl → CC(=O)Nc1cccc(S(=O)(=O)NC(Cl)C=O)c1 + Cl: -28.6
COC(=O)OCCC(=O)O + C → CCC(=O)O + COC(=O)OC: 4.2
COC(=O)OCCC(=O)O + ClCl → COC(=O)OCC(Cl)C(=O)O + Cl: -24.4
COC(=O)OCCC(=O)O + CN → CNC(=O)CCOC(=O)OC + O: -6.8
COC(=O)OCCC(=O)O → CCOC(=O)OC + O=C=O: -7.8
COC(=O)OCCC(=O)O + O → CO + O=C(O)CCOC(=O)O: 4.8
COC(=O)OCCC(=O)O + CO → COC(=O)CCOC(=O)OC + O: -4.9
COC(=O)OCCC(=O)O + O → COC(=O)O + O=C(O)CCO: 1.6
COC(=O)OCCC(=O)O + C → CCCOC(=O)OC + O=CO: 8.8
Cc1cccnc1C(C)(C)C + C → CC(C)C + Cc1cccnc1C: -1.6
Cc1cccnc1C(C)(C)C + O[N+](=O)[O-] → Cc1ccc([N+](=O)[O-])nc1C(C)(C)C + O: -30.5
Cc1cccnc1C(C)(C)C + ClCl → Cc1ccc(Cl)nc1C(C)(C)C + Cl: -31.5
Cc1cccnc1C(C)(C)C + O[N+](=O)[O-] → Cc1cc([N+](=O)[O-])cnc1C(C)(C)C + O: -29.4
Cc1cccnc1C(C)(C)C + ClCl → Cc1cccnc1C(C)(C)CCl + Cl: -29.3
Cc1cccnc1C(C)(C)C + ClCl → Cc1cc(Cl)cnc1C(C)(C)C + Cl: -29.0
Cc1cccnc1C(C)(C)C + ClCl → CC(C)(C)c1ncccc1CCl + Cl: -27.0
Cc1cccnc1C(C)(C)C + C → CC + Cc1cccnc1C(C)C: -0.4
BrC1CCC(Cc2ccccc2)C1 → C1=CCC(Cc2ccccc2)C1 + Br: 16.6
BrC1CCC(Cc2ccccc2)C1 + O[N+](=O)[O-] → O=[N+]([O-])c1ccccc1CC1CCC(Br)C1 + O: -28.6
BrC1CCC(Cc2ccccc2)C1 + ClCl → ClC1CC(Cc2ccccc2)CC1Br + Cl: -31.1
BrC1CCC(Cc2ccccc2)C1 + Cl → ClC1CCC(Cc2ccccc2)C1 + Br: 2.0
BrC1CCC(Cc2ccccc2)C1 + C → CC1CCC(Br)C1 + Cc1ccccc1: 3.5
BrC1CCC(Cc2ccccc2)C1 + ClCl → Clc1ccccc1CC1CCC(Br)C1 + Cl: -30.3
BrC1CCC(Cc2ccccc2)C1 + O[N+](=O)[O-] → O=[N+]([O-])c1ccc(CC2CCC(Br)C2)cc1 + O: -31.0
BrC1CCC(Cc2ccccc2)C1 + N → NC1CCC(Cc2ccccc2)C1 + Br: 5.6